One bond to hydrogen stretched or pressed: computed positions (bohr) and forces (hartree/bohr, ±0.00018); atoms in the order of the SMILES, hydrogens last

molecule,bond,relaxed length (bohr),length (bohr),"force on H, away from its neighbour (hartree/bohr)",energy above the relaxed shape (hartree)
[N-]=[N+]=N/C=C/c1ccco1,C4–H11,2.045,1.801,0.1289,0.0139
C=C(C)C(=O)CCC(=O)C#CC,C6–H19,2.063,1.899,0.0708,0.0053
O=C(O)C[SiH2]OCOC(F)(F)F,C7–H19,2.053,2.669,-0.0893,0.0372
CC(C)(C)CC(=O)OC(=O)C[N+](=O)[O-],C11–H26,2.048,2.455,-0.0806,0.0201

## [N-]=[N+]=N/C=C/c1ccco1

{"atoms": ["N", "N", "N", "C", "C", "C", "C", "C", "C", "O", "H", "H", "H", "H", "H"],
 "positions": [[3.405, -6.189, -6.29], [3.452, -4.946, -4.548], [3.766, -3.687, -2.604], [1.701, -2.175, -1.875], [1.865, -0.737, 0.201], [-0.149, 0.862, 1.086], [-0.329, 2.436, 3.118], [-2.796, 3.53, 3.024], [-3.927, 2.543, 0.95], [-2.347, 0.912, -0.258], [0.217, -2.216, -2.895], [3.586, -0.746, 1.301], [1.126, 2.763, 4.5], [-3.613, 4.865, 4.318], [-5.757, 2.791, 0.108]],
 "forces": [[0.0002, -0.0012, -0.0016], [-0.0007, 0.0011, 0.0013], [0.0021, -0.0002, 0.0009], [0.1018, 0.0041, 0.0717], [0.0023, -0.0001, 0.0013], [0.0006, -0.0003, 0.0002], [0.0004, 0.0001, 0.0004], [-0.0002, -0.0005, -0.0007], [0.0003, 0.0002, 0.0003], [-0.0005, 0.0, -0.0004], [-0.1058, -0.0036, -0.0736], [-0.0002, 0.0002, 0.0002], [-0.0002, 0.0, -0.0002], [-0.0001, 0.0002, 0.0002], [0.0, -0.0001, -0.0001]]}

## C=C(C)C(=O)CCC(=O)C#CC

{"atoms": ["C", "C", "C", "C", "O", "C", "C", "C", "O", "C", "C", "C", "H", "H", "H", "H", "H", "H", "H", "H", "H", "H", "H", "H"],
 "positions": [[2.67, 3.233, 5.704], [2.645, 3.634, 3.208], [4.308, 5.529, 1.928], [0.904, 2.199, 1.522], [0.855, 2.67, -0.727], [-0.825, 0.2, 2.633], [-2.257, -1.188, 0.582], [-0.542, -2.863, -0.97], [1.599, -3.372, -0.333], [-1.651, -3.888, -3.26], [-2.632, -4.68, -5.164], [-3.757, -5.65, -7.482], [1.46, 1.853, 6.592], [3.922, 4.297, 6.922], [5.479, 6.509, 3.303], [3.177, 6.906, 0.898], [5.518, 4.607, 0.543], [0.304, -1.12, 3.74], [-2.031, 1.05, 3.828], [-3.205, 0.123, -0.692], [-3.716, -2.402, 1.394], [-2.657, -5.041, -9.111], [-3.783, -7.706, -7.459], [-5.684, -4.971, -7.705]],
 "forces": [[0.0005, 0.0006, 0.0001], [-0.0002, -0.0001, 0.0001], [0.0001, 0.0007, 0.0002], [0.0009, -0.0009, -0.0016], [0.0001, 0.0003, 0.0001], [0.0429, -0.0296, -0.0413], [0.001, -0.0001, -0.0007], [-0.0004, -0.0002, -0.0002], [0.0002, -0.0001, 0.0001], [-0.0002, -0.0003, -0.0008], [0.0003, 0.0004, 0.0006], [0.0003, -0.0001, -0.0004], [-0.0001, -0.0003, 0.0002], [-0.0004, -0.0004, -0.0003], [0.0, -0.0001, 0.0], [0.0, -0.0002, 0.0], [-0.0001, -0.0002, -0.0001], [0.0009, -0.0005, -0.0012], [-0.0453, 0.0314, 0.0445], [0.0001, -0.0002, 0.0001], [-0.0002, -0.0001, 0.0002], [-0.0002, -0.0001, 0.0003], [0.0, 0.0001, 0.0], [0.0, 0.0, 0.0]]}

## O=C(O)C[SiH2]OCOC(F)(F)F

{"atoms": ["O", "C", "O", "C", "Si", "O", "C", "O", "C", "F", "F", "F", "H", "H", "H", "H", "H", "H", "H"],
 "positions": [[-4.296, -2.127, 1.719], [-2.487, -3.477, 2.048], [-2.681, -6.014, 2.139], [0.175, -2.597, 2.3], [1.698, -2.058, -0.866], [0.016, -0.071, -2.567], [-1.143, 2.074, -1.611], [0.518, 3.443, 0.04], [1.995, 5.19, -1.064], [0.648, 7.084, -2.052], [3.399, 4.249, -2.933], [3.514, 6.132, 0.676], [-4.445, -6.402, 1.88], [1.307, -3.974, 3.328], [0.188, -0.803, 3.309], [4.263, -1.093, -0.397], [1.778, -4.401, -2.346], [-1.704, 3.27, -3.182], [-3.226, 1.432, -0.07]],
 "forces": [[-0.0012, -0.0021, 0.0011], [0.0008, 0.0004, 0.0001], [-0.0001, 0.0002, 0.0], [-0.0005, 0.0004, -0.0005], [0.0004, -0.0003, 0.0013], [-0.0055, 0.0057, 0.004], [-0.0561, -0.0209, 0.0443], [-0.0039, -0.0045, 0.0005], [-0.0005, 0.0014, -0.0012], [-0.0001, -0.0003, 0.0], [0.0004, -0.0003, -0.0001], [0.0003, -0.0001, 0.0003], [-0.0002, -0.0001, -0.0001], [0.0, -0.0002, 0.0001], [0.0, 0.0, -0.0001], [0.0001, 0.0001, -0.0001], [0.0, -0.0001, -0.0002], [-0.0035, -0.001, 0.0021], [0.0696, 0.0217, -0.0516]]}

## CC(C)(C)CC(=O)OC(=O)C[N+](=O)[O-]

{"atoms": ["C", "C", "C", "C", "C", "C", "O", "O", "C", "O", "C", "N", "O", "O", "H", "H", "H", "H", "H", "H", "H", "H", "H", "H", "H", "H", "H"],
 "positions": [[-0.322, -2.588, 5.116], [0.341, -0.571, 3.156], [2.953, -1.14, 2.064], [0.327, 2.02, 4.43], [-1.679, -0.728, 1.093], [-1.391, 1.019, -1.112], [0.112, 2.677, -1.435], [-3.261, 0.496, -2.871], [-3.0, 1.142, -5.353], [-4.838, 1.325, -6.646], [-0.398, 1.591, -6.466], [1.623, -0.168, -5.579], [3.788, 0.534, -5.87], [0.966, -2.204, -4.706], [-0.331, -4.468, 4.269], [1.059, -2.582, 6.642], [-2.182, -2.243, 5.935], [3.547, 0.305, 0.729], [4.342, -1.217, 3.585], [2.965, -2.961, 1.097], [-1.534, 2.438, 5.217], [0.831, 3.51, 3.11], [1.684, 2.042, 5.979], [-3.561, -0.38, 1.878], [-1.747, -2.632, 0.296], [0.388, 3.867, -5.987], [-0.553, 1.297, -8.491]],
 "forces": [[0.0, 0.0, -0.0006], [0.0, 0.0002, 0.0004], [0.0003, -0.0004, 0.0007], [-0.0005, -0.0006, 0.0], [-0.0005, 0.0, 0.0], [0.0007, 0.0009, -0.0005], [-0.0004, -0.0008, 0.0015], [0.0002, 0.0, 0.0], [0.0013, 0.003, 0.0007], [0.0002, -0.0003, -0.0003], [0.0221, 0.0655, 0.0143], [0.0013, 0.0054, 0.0003], [0.0009, -0.001, -0.0001], [-0.001, -0.0007, 0.0], [0.0001, -0.0001, 0.0001], [0.0002, 0.0001, 0.0002], [-0.0002, 0.0, 0.0002], [0.0001, 0.0003, -0.0003], [-0.0002, 0.0, -0.0004], [0.0, -0.0001, 0.0001], [0.0, 0.0, 0.0], [0.0001, 0.0003, -0.0003], [0.0003, 0.0001, 0.0002], [0.0004, 0.0, 0.0], [0.0, -0.0001, 0.0], [-0.0261, -0.0746, -0.0159], [0.001, 0.0029, -0.0001]]}